Enthalpies of isomers, calculated (isolated molecules, 298.15 K):

C10H12FNO (±0.6 kcal/mol)

isomer	relative enthalpy (kcal/mol)
Cc1ccc(CN(C=O)CF)cc1	0.0
CCN(C=O)Cc1ccc(F)cc1	3.0
CC(=O)C[C@@H](F)Cc1ccncc1	5.6
Cc1ccc(COC(=N)CF)cc1	13.1
Cc1ccc([C@@H](CCF)N=O)cc1	55.7
CCC[C@@H](N=O)c1ccc(F)cc1	55.8
Cc1ccc(C[C@@H](CF)N=O)cc1	56.0
O=N[C@@H](CCF)Cc1ccccc1	57.7

C12H8N6O3S (±0.9 kcal/mol)

isomer	relative enthalpy (kcal/mol)
O=C(Nc1ccccc1C(=O)Nc1ncno1)c1ncsn1	0.0
O=C(Nc1ccccc1NC(=O)c1ncno1)c1cnsn1	2.7
CC(=O)c1cc2ccncc2c(NC(=O)Sc2nnon2)n1	43.5

C12H9N5O (±0.8 kcal/mol)

isomer	relative enthalpy (kcal/mol)
O=C(Nc1cnc2ccccc2c1)c1ncn[nH]1	0.0
c1cc(OCc2ncc3ccncc3n2)ncn1	21.2
O=C(Nc1cnn[nH]1)c1cnc2ccccc2c1	21.9
O=C(Nc1cccc2ccccc12)n1cnnn1	25.8
O=C(Cc1cccnc1)n1nnc2ccncc21	38.1
O[C@@H](c1ccc2nccnc2c1)c1nccnn1	45.1
c1cnc2nnnc(OCc3ccncc3)c2c1	62.0
NNc1cccc2nc3nnccc3c(C=O)c12	69.8

C13H21N4O3PS (±0.3 kcal/mol)

isomer	relative enthalpy (kcal/mol)
C[C@@H](N)C1(S(=O)(=O)c2[nH]nnc2C(=O)C/C=C/P(C)C)CC1	0.0
C[C@@H](N)C1(S(=O)(=O)c2[nH]nnc2C(=O)C/C=C\P(C)C)CC1	1.8